Conformers of C=C[C@H]1CC[C@H](C=C)C1=O (computed, isolated molecules, atoms numbered as in the SMILES, hydrogens last, from a machine-learned potential, ±0.4 kJ/mol)

| conformer | shape | relative energy (kJ/mol) |
| --- | --- | --- |
| 1 | C1-C2-C3-C4 10°; C5-C6-C7-C8 10° | 0.00 |
| 2 | C1-C2-C3-C4 122°; C5-C6-C7-C8 12° | 2.51 |
| 3 | C1-C2-C3-C4 123°; C5-C6-C7-C8 123° | 5.23 |
| 4 | C1-C2-C3-C4 2°; C5-C6-C7-C8 2° | 6.11 |
| 5 | C1-C2-C3-C4 12°; C5-C6-C7-C8 -120° | 6.35 |